**Calculated electron affinities of radicals (isolated molecules, 298.15 K, machine-learned potential, ±0.5 kcal/mol)**

radical: anion, electron affinity (kcal/mol)
[CH2]C(=O)c1ccc(N)nn1: [CH2-]C(=O)c1ccc(N)nn1, 47.6
[CH2]C(=O)c1ccc(S)nn1: [CH2-]C(=O)c1ccc(S)nn1, 53.4
[CH2]C(=O)c1ccc(CO)nn1: [CH2-]C(=O)c1ccc(CO)nn1, 55.2
[CH2]C(=O)c1ccc(Cl)nn1: [CH2-]C(=O)c1ccc(Cl)nn1, 56.4
CC(=O)c1ccc(C[O])nn1: CC(=O)c1ccc(C[O-])nn1, 61.1
[CH2]C(=O)c1ccc(S(C)(=O)=O)nn1: [CH2-]C(=O)c1ccc(S(C)(=O)=O)nn1, 61.7
[CH2]S(=O)(=O)c1ccc(C(C)=O)nn1: [CH2-]S(=O)(=O)c1ccc(C(C)=O)nn1, 65.2
CC(=O)c1ccc([NH])nn1: CC(=O)c1ccc([NH-])nn1, 67.6
CC(=O)c1ccc([S])nn1: CC(=O)c1ccc([S-])nn1, 76.0